Conformers (calculated, isolated molecules, atoms numbered as in the SMILES, hydrogens last, ±0.4 kJ/mol):

N#C[C@H]1CS[C@H]2CC[C@]2(CC[C@@H](CCO)c2nnon2)C1:

conformer: shape, energy above the lowest (kJ/mol)
1: C8-C9-C10-C11 46°; C9-C10-C11-C12 -177°; C10-C11-C12-C13 -55°; C11-C12-C13-C14 -168°; C12-C13-C14-O15 61°; C2 on C3 axial; C7 on C6 equatorial; C8 on C9 equatorial; C10 on C9 axial, 0.00
2: C8-C9-C10-C11 -72°; C9-C10-C11-C12 178°; C10-C11-C12-C13 176°; C11-C12-C13-C14 -175°; C12-C13-C14-O15 60°, 0.84
3: C8-C9-C10-C11 -70°; C9-C10-C11-C12 -171°; C10-C11-C12-C13 174°; C11-C12-C13-C14 -88°; C12-C13-C14-O15 60°, 2.92
4: C8-C9-C10-C11 48°; C9-C10-C11-C12 -178°; C10-C11-C12-C13 177°; C11-C12-C13-C14 -173°; C12-C13-C14-O15 62°, 4.71
5: C8-C9-C10-C11 -68°; C9-C10-C11-C12 -169°; C10-C11-C12-C13 -54°; C11-C12-C13-C14 -64°; C12-C13-C14-O15 74°, 4.74

N#C[C@H]1CS[C@@H]2CC[C@]2(CC[C@H](CCO)c2nnon2)C1:

1: C8-C9-C10-C11 48°; C9-C10-C11-C12 166°; C10-C11-C12-C13 -91°; C11-C12-C13-C14 58°; C12-C13-C14-O15 -76°; C2 on C3 axial; C7 on C6 axial; C8 on C9 axial; C10 on C9 axial, 0.00
2: C8-C9-C10-C11 -68°; C9-C10-C11-C12 169°; C10-C11-C12-C13 61°; C11-C12-C13-C14 166°; C12-C13-C14-O15 -57°, 0.21
3: C8-C9-C10-C11 64°; C9-C10-C11-C12 -172°; C10-C11-C12-C13 -69°; C11-C12-C13-C14 170°; C12-C13-C14-O15 -58°; C2 on C3 axial; C7 on C6 axial; C8 on C9 axial; C10 on C9 axial, 5.51
4: C8-C9-C10-C11 66°; C9-C10-C11-C12 -166°; C10-C11-C12-C13 -168°; C11-C12-C13-C14 -177°; C12-C13-C14-O15 76°; C2 on C3 axial; C7 on C6 axial; C8 on C9 axial; C10 on C9 axial, 7.45
5: C8-C9-C10-C11 -71°; C9-C10-C11-C12 172°; C10-C11-C12-C13 -177°; C11-C12-C13-C14 174°; C12-C13-C14-O15 179°, 16.16

N#C[C@H]1CSC[C@H]2C[C@]21/N=N/C(=O)c1ccnnn1:

1: C8-C9-N10-N11 143°; N10-N11-C12-O13 -107°; N11-C12-C14-C15 171°, 0.00
2: C8-C9-N10-N11 -17°; N10-N11-C12-O13 -85°; N11-C12-C14-C15 176°, 1.44